A relaxed molecule, calculated positions (Å). Atoms in the order of the SMILES, hydrogens last

N#CC/C(=C\F)C1CC1

atom x y z
N1 1.24 1.04 -3.09
C2 0.33 0.87 -2.40
C3 -0.81 0.64 -1.51
C4 -0.46 -0.37 -0.43
C5 -1.22 -1.43 -0.22
F6 -2.33 -1.67 -0.94
C7 0.75 -0.10 0.38
C8 0.85 -0.53 1.82
C9 0.69 0.93 1.48
H10 -1.07 1.59 -1.05
H11 -1.66 0.30 -2.09
H12 -1.04 -2.19 0.53
H13 1.67 -0.12 -0.18
H14 0.00 -1.03 2.26
H15 1.81 -0.87 2.17
H16 -0.27 1.37 1.68
H17 1.54 1.58 1.61

Double bond: C4=C5
Triple bond: N1#C2

Angles: N1–C2–C3 179°, C2–C3–C4 111°, C3–C4–C5 121°, C3–C4–C7 117°, C5–C4–C7 122°, C4–C5–F6 122°, C4–C7–C8 122°, C4–C7–C9 119°, C8–C7–C9 60°, C7–C8–C9 60°, C7–C9–C8 60°